Geometry and vibrations (computed, isolated molecules, Å, at the energy minimum):

C[C@@H]1CO[C@@H](OC(F)(F)F)C[C@H]2SCN[C@H]12, C9H14F3NO2S:

30
C[C@@H]1CO[C@@H](OC(F)(F)F)C[C@H]2SCN[C@H]12
C -1.7038 -1.9238 0.1663
C -1.2359 -0.6550 0.8708
C -1.5039 0.5739 0.0127
O -0.9160 0.4440 -1.2830
C 0.3013 1.0695 -1.4758
O 0.1713 2.5070 -1.4932
C -0.4964 3.0530 -2.5237
F -1.8122 2.8494 -2.4603
F -0.2871 4.3600 -2.4971
F -0.0851 2.5880 -3.7074
C 1.3651 0.7983 -0.4204
C 1.2526 -0.6087 0.1542
S 2.8185 -1.1572 0.9071
C 1.9481 -1.7904 2.4169
N 0.5396 -1.8619 2.1190
C 0.2270 -0.6962 1.3054
H -1.1162 -2.1268 -0.7273
H -2.7426 -1.8169 -0.1450
H -1.6503 -2.7861 0.8291
H -1.8266 -0.5316 1.7833
H -2.5739 0.6788 -0.1598
H -1.1520 1.4869 0.4983
H 0.6284 0.7424 -2.4600
H 1.2836 1.5314 0.3835
H 2.3358 0.9560 -0.8880
H 0.9895 -1.3132 -0.6359
H 2.3487 -2.7629 2.6852
H 2.1198 -1.0863 3.2272
H 0.3602 -2.6999 1.5773
H 0.4122 0.1782 1.9407

Harmonic vibrations (cm^-1): 1, 46, 68, 96, 128, 170, 184, 200, 222, 237, 269, 292, 314, 366, 387, 405, 445, 471, 526, 542, 572, 603, 623, 659, 682, 695, 708, 789, 834, 847, 875, 889, 893, 946, 974, 991, 1016, 1041, 1060, 1073, 1099, 1108, 1132, 1149, 1168, 1201, 1212, 1213, 1234, 1257, 1274, 1287, 1296, 1307, 1319, 1338, 1358, 1378, 1380, 1393, 1399, 1417, 1425, 1436, 1485, 1492, 1506, 1508, 1515, 1522, 3002, 3036, 3046, 3049, 3057, 3066, 3081, 3104, 3107, 3116, 3122, 3129, 3150, 3508
Zero-point energy: 150.8 kcal/mol
Entropy at 298.15 K (vibrations below 60 cm^-1 counted as 60): 506.7 J/(mol K)
Rotational constants (GHz): 0.973, 0.258, 0.223

C[C@@H]1CO[C@H](OC(F)(F)F)C[C@@H]2SCN[C@@H]12, C9H14F3NO2S:

30
C[C@@H]1CO[C@H](OC(F)(F)F)C[C@@H]2SCN[C@@H]12
C 2.7772 -0.7066 0.2050
C 1.2614 -0.8603 0.1504
C 0.7620 -0.4321 -1.2216
O -0.5893 -0.8314 -1.4470
C -1.5628 0.1254 -1.2317
O -1.5372 1.1600 -2.2371
C -1.7363 0.7833 -3.5120
F -2.7233 -0.1061 -3.6423
F -2.0534 1.8610 -4.2137
F -0.6476 0.2472 -4.0658
C -1.4717 0.8749 0.0891
C -0.9446 -0.0238 1.2008
S -1.4431 0.5741 2.8470
C 0.2402 0.2321 3.5481
N 0.9760 -0.5479 2.5840
C 0.5944 -0.0639 1.2636
H 3.1582 -0.9845 1.1840
H 3.2568 -1.3295 -0.5493
H 3.0624 0.3304 0.0170
H 0.9963 -1.9161 0.2732
H 1.3479 -0.9267 -1.9945
H 0.8737 0.6464 -1.3634
H -2.5038 -0.4123 -1.3188
H -2.4650 1.2547 0.3230
H -0.8221 1.7443 -0.0213
H -1.3261 -1.0387 1.0715
H 0.7364 1.1858 3.7092
H 0.1435 -0.2944 4.4923
H 0.7003 -1.5216 2.6616
H 0.9398 0.9763 1.1987

Harmonic vibrations (cm^-1): 27, 46, 65, 95, 117, 173, 185, 194, 210, 240, 262, 278, 321, 360, 390, 418, 442, 462, 496, 516, 551, 577, 615, 625, 676, 698, 710, 795, 836, 864, 880, 902, 909, 947, 971, 1000, 1029, 1043, 1059, 1094, 1110, 1124, 1145, 1152, 1172, 1186, 1208, 1214, 1236, 1250, 1274, 1284, 1293, 1306, 1313, 1327, 1350, 1356, 1385, 1403, 1413, 1417, 1420, 1436, 1484, 1493, 1501, 1508, 1512, 1518, 2991, 3020, 3035, 3040, 3048, 3063, 3080, 3104, 3105, 3109, 3123, 3143, 3149, 3490
Zero-point energy: 150.6 kcal/mol
Entropy at 298.15 K (vibrations below 60 cm^-1 counted as 60): 510.0 J/(mol K)
Rotational constants (GHz): 0.925, 0.261, 0.218

C[C@@H]1CO[C@H](P(C)C)[C@](Cl)(CNc2cc(N)sc2C(F)(F)F)C1, C14H21ClF3N2OPS:

44
C[C@@H]1CO[C@H](P(C)C)[C@](Cl)(CNc2cc(N)sc2C(F)(F)F)C1
C -0.1829 0.6316 -4.8954
C -0.2532 1.2204 -3.4956
C 1.1079 1.7307 -3.0588
O 1.0918 2.2357 -1.7311
C 0.7386 1.2715 -0.7569
P 2.0859 -0.0595 -0.6156
C 3.5228 1.0808 -0.6922
C 2.0930 -0.3414 1.2011
C -0.6520 0.6937 -1.0508
Cl -1.8568 2.0442 -0.8629
C -1.0669 -0.4072 -0.0893
N -1.0949 0.0621 1.2771
C -1.3529 -0.8390 2.2926
C -1.2003 -2.2529 2.1512
C -1.4237 -2.9236 3.3224
N -1.4514 -4.2989 3.5141
S -1.8418 -1.8679 4.6115
C -1.7079 -0.4884 3.5752
C -1.8038 0.8732 4.1333
F -2.3813 1.7272 3.2662
F -0.6085 1.4157 4.4346
F -2.5235 0.8979 5.2618
C -0.7347 0.1873 -2.4856
H 0.5085 -0.2124 -4.9259
H -1.1613 0.2753 -5.2162
H 0.1578 1.3730 -5.6181
H -0.9461 2.0639 -3.4882
H 1.4336 2.5611 -3.6829
H 1.8456 0.9218 -3.1501
H 0.7124 1.8118 0.1900
H 3.6741 1.4427 -1.7060
H 4.4086 0.5226 -0.3892
H 3.3924 1.9367 -0.0301
H 2.0092 0.5897 1.7628
H 3.0436 -0.8179 1.4442
H 1.2935 -1.0092 1.5121
H -2.0334 -0.8084 -0.4180
H -0.3291 -1.2088 -0.1822
H -1.5759 0.9434 1.3778
H -0.9584 -2.7551 1.2275
H -1.1750 -4.5973 4.4354
H -0.9474 -4.8058 2.8046
H -1.7594 -0.1194 -2.7019
H -0.0966 -0.7009 -2.5523

Harmonic vibrations (cm^-1): 14, 24, 33, 43, 67, 80, 90, 104, 116, 146, 161, 162, 181, 184, 198, 203, 222, 225, 228, 245, 248, 263, 273, 293, 298, 299, 328, 337, 365, 376, 410, 422, 438, 479, 498, 514, 526, 559, 586, 594, 612, 624, 659, 663, 689, 696, 716, 727, 736, 764, 779, 784, 839, 870, 876, 894, 901, 923, 937, 971, 983, 992, 1018, 1036, 1047, 1089, 1105, 1117, 1132, 1139, 1160, 1179, 1191, 1202, 1212, 1235, 1242, 1251, 1287, 1311, 1319, 1322, 1334, 1338, 1344, 1368, 1376, 1387, 1402, 1415, 1425, 1459, 1464, 1472, 1476, 1477, 1480, 1496, 1502, 1506, 1509, 1516, 1556, 1638, 1662, 2978, 2988, 3016, 3029, 3030, 3035, 3052, 3059, 3074, 3082, 3100, 3106, 3112, 3113, 3120, 3143, 3144, 3220, 3559, 3578, 3659
Zero-point energy: 217.1 kcal/mol
Entropy at 298.15 K (vibrations below 60 cm^-1 counted as 60): 697.4 J/(mol K)
Rotational constants (GHz): 0.336, 0.116, 0.109

C[C@@H]1CO[C@@]2(F)SCCC[C@@H](F)[C@H]2C1, C10H16F2OS:

30
C[C@@H]1CO[C@@]2(F)SCCC[C@@H](F)[C@H]2C1
C 1.4731 -3.1434 -0.9818
C 0.8621 -1.7704 -0.7486
C 1.8383 -0.6900 -1.1679
O 1.3551 0.6310 -0.8801
C 1.0551 0.8531 0.4407
F 2.2103 0.6730 1.2052
S 0.6975 2.6187 0.6574
C -0.6738 2.7683 -0.5109
C -2.0471 2.5111 0.0972
C -2.1074 1.3527 1.0897
C -1.4371 0.0609 0.6372
F -1.6330 -0.0919 -0.7403
C 0.0321 -0.1315 1.0162
C 0.5104 -1.5611 0.7206
H 0.7815 -3.9301 -0.6816
H 1.7180 -3.2952 -2.0331
H 2.3891 -3.2625 -0.4005
H -0.0396 -1.6661 -1.3517
H 2.7988 -0.8296 -0.6650
H 2.0038 -0.6947 -2.2425
H -0.6126 3.7803 -0.9077
H -0.4618 2.0832 -1.3279
H -2.7452 2.3259 -0.7203
H -2.3932 3.4066 0.6152
H -3.1574 1.1401 1.2936
H -1.6531 1.6513 2.0345
H -1.9607 -0.7796 1.0990
H 0.0541 0.0253 2.0972
H 1.3998 -1.7630 1.3223
H -0.2571 -2.2724 1.0336

Harmonic vibrations (cm^-1): 80, 104, 119, 179, 203, 222, 226, 238, 256, 265, 292, 302, 337, 377, 392, 420, 427, 506, 539, 569, 657, 665, 728, 766, 774, 812, 880, 893, 923, 928, 960, 966, 988, 1009, 1026, 1039, 1067, 1083, 1112, 1126, 1145, 1160, 1180, 1198, 1205, 1228, 1259, 1281, 1303, 1316, 1325, 1340, 1356, 1359, 1378, 1401, 1403, 1410, 1415, 1419, 1429, 1476, 1488, 1492, 1498, 1506, 1508, 1515, 3029, 3031, 3036, 3038, 3045, 3055, 3062, 3071, 3077, 3086, 3086, 3104, 3106, 3113, 3124, 3138
Zero-point energy: 159.6 kcal/mol
Entropy at 298.15 K (vibrations below 60 cm^-1 counted as 60): 463.8 J/(mol K)
Rotational constants (GHz): 0.992, 0.545, 0.439